## Reaction enthalpies from bond strengths (computed, gas phase, 298.15 K, bond dissociation enthalpies in kcal/mol, ±0.5 kcal/mol)

FC1CCNC1 + CCl -> C + FC1CCN(Cl)C1: ΔH 16.2 kcal/mol
  broken: H-N in FC1CCNC1 91.7, C-Cl in CCl 83.6
  formed: H-C in C 104.7, N-Cl in FC1CCN(Cl)C1 54.4